Computed bonds broken and formed (isolated molecules, 298.15 K, bond dissociation enthalpies in kJ/mol, ±2 kJ/mol)

N=C(N)CC(F)(F)F + hydrogen peroxide (OO) → N=C(N)O + OCC(F)(F)F
Broken: C-C in N=C(N)CC(F)(F)F 379.8, O-O in hydrogen peroxide (OO) 209.5
Formed: C-O in N=C(N)O 448.6, C-O in OCC(F)(F)F 397.9
ΔH = 589.3 - 846.5 = -257.2 kJ/mol